Distorted molecules: calculated positions (Å) and forces (meV/Å, ±9); atoms in the order of the SMILES, hydrogens last

# O=C(CO)O/N=C/c1ccc(C(F)(F)F)cc1

Energy above the relaxed shape: 469 meV

atom	x (Å)	y (Å)	z (Å)	Fx (meV/Å)	Fy (meV/Å)	Fz (meV/Å)
O1	-4.766	2.101	-1.001	-199	233	-128
C2	-3.607	1.795	-1.062	-936	-206	284
C3	-2.731	2.252	-2.165	2775	-1070	-256
O4	-3.378	3.050	-3.054	-2547	883	-71
O5	-3.139	0.988	-0.089	852	-174	1
N6	-1.749	0.704	-0.271	-382	-121	242
C7	-1.361	-0.045	0.690	-93	370	-179
C8	0.020	-0.476	0.756	571	-813	752
C9	0.956	-0.178	-0.191	799	2043	-3568
C10	2.283	-0.622	-0.166	-975	-219	680
C11	2.632	-1.453	0.911	1617	665	-1093
C12	4.052	-1.906	1.022	845	413	857
F13	4.176	-3.062	1.683	-64	164	-196
F14	4.799	-0.987	1.758	-735	-985	-1198
F15	4.615	-2.062	-0.180	147	244	454
C16	1.761	-1.765	1.904	-1130	-303	627
C17	0.469	-1.280	1.796	-1982	-833	1841
H18	-2.288	1.362	-2.709	-457	704	788
H19	-1.856	2.791	-1.734	-432	-391	-83
H20	-4.314	3.115	-2.707	1271	29	-667
H21	-2.033	-0.340	1.479	-254	-91	152
H22	0.628	0.476	-1.079	576	-1056	1471
H23	2.997	-0.350	-0.942	-285	-132	276
H24	2.026	-2.418	2.731	49	214	-237
H25	-0.293	-1.602	2.562	971	432	-749

Bond to hydrogen, length, relaxed length, force on H away from its neighbour:
C3–H18 1.133 1.092 -1110
C3–H19 1.114 1.091 -560
O4–H20 1.000 0.965 -1419
C7–H21 1.078 1.086 295
C9–H22 1.151 1.080 -1900
C10–H23 1.089 1.080 -416
C16–H24 1.087 1.080 -297
C17–H25 1.127 1.083 -1289

# CP(C)CC[SiH3]

Energy above the relaxed shape: 258 meV

atom	x (Å)	y (Å)	z (Å)	Fx (meV/Å)	Fy (meV/Å)	Fz (meV/Å)
C1	-1.202	-2.426	-0.069	126	4	8
P2	-1.381	-0.643	-0.468	-357	171	299
C3	-1.918	-0.043	1.184	-309	-104	27
C4	0.347	-0.101	-0.317	1671	-2182	-3417
C5	0.606	1.351	-0.579	-228	801	452
Si6	2.414	1.829	-0.575	35	-37	10
H7	-0.735	-2.946	-0.906	3	10	4
H8	-2.187	-2.864	0.087	-13	33	-4
H9	-0.600	-2.585	0.828	-9	3	-15
H10	-1.252	-0.395	1.975	-1	-4	-28
H11	-2.927	-0.402	1.387	-22	35	71
H12	-1.946	1.045	1.200	2	18	-20
H13	0.909	-0.703	-1.193	-1106	1033	1626
H14	0.828	-0.494	0.551	201	-30	989
H15	0.098	1.905	0.213	59	376	-47
H16	0.153	1.676	-1.520	-16	-104	37
H17	3.031	1.458	0.715	-1	-3	7
H18	3.125	1.110	-1.653	-6	-3	-3
H19	2.585	3.283	-0.781	-29	-19	1

Bond to hydrogen, length, relaxed length, force on H away from its neighbour:
C1–H7 1.090 1.090 -7
C1–H8 1.089 1.089 -2
C1–H9 1.092 1.092 -18
C3–H10 1.092 1.092 -20
C3–H11 1.090 1.090 22
C3–H12 1.088 1.088 18
C4–H13 1.202 1.093 -2219
C4–H14 1.067 1.094 906
C5–H15 1.092 1.092 129
C5–H16 1.094 1.094 -56
Si6–H17 1.477 1.477 6
Si6–H18 1.478 1.478 1
Si6–H19 1.478 1.478 -22

# NCCN(C=O)CBr

Energy above the relaxed shape: 181 meV

atom	x (Å)	y (Å)	z (Å)	Fx (meV/Å)	Fy (meV/Å)	Fz (meV/Å)
N1	-0.300	1.129	1.746	890	-429	-229
C2	1.017	0.821	1.078	-1586	2154	-358
C3	0.900	-0.419	0.278	220	-1848	-420
N4	-0.159	-0.371	-0.725	-972	30	-210
C5	0.054	0.218	-1.944	716	-674	685
O6	1.110	0.736	-2.215	88	491	-473
C7	-1.372	-1.079	-0.521	1113	-141	652
Br8	-1.208	-3.029	-0.839	66	-70	17
H9	-0.166	1.770	2.526	-89	-108	-464
H10	-0.936	1.542	1.074	116	158	175
H11	1.724	0.670	1.850	832	-106	711
H12	1.352	1.675	0.422	-166	-837	616
H13	0.659	-1.291	0.950	318	819	-699
H14	1.847	-0.617	-0.268	-501	51	441
H15	-0.789	0.098	-2.632	-114	174	-106
H16	-2.119	-0.781	-1.209	-657	386	-494
H17	-1.669	-0.992	0.510	-270	-52	157

Bond to hydrogen, length, relaxed length, force on H away from its neighbour:
N1–H9 1.018 1.011 -435
N1–H10 1.013 1.012 -124
C2–H11 1.058 1.090 1090
C2–H12 1.128 1.092 -1041
C3–H13 1.127 1.089 -1119
C3–H14 1.111 1.089 -653
C5–H15 1.095 1.101 135
C7–H16 1.058 1.084 894
C7–H17 1.076 1.082 221

# CC#CCSSCO

Energy above the relaxed shape: 1622 meV

atom	x (Å)	y (Å)	z (Å)	Fx (meV/Å)	Fy (meV/Å)	Fz (meV/Å)
C1	2.456	0.076	-0.835	992	4257	-5547
C2	1.155	-0.325	-1.064	-2017	-1501	929
C3	0.055	-0.822	-1.029	-366	-67	-85
C4	-1.275	-1.409	-0.985	-36	70	-172
S5	-2.576	-0.267	-0.395	13	-3	-18
S6	-2.319	-0.237	1.618	9	4	12
C7	-1.110	1.106	1.862	-12	-12	-13
O8	0.226	0.711	1.802	15	2	-4
H9	2.600	0.920	-1.961	-210	-1899	2619
H10	3.251	-0.504	-1.145	1405	-1761	196
H11	2.664	0.863	-0.198	245	908	2036
H12	-1.295	-2.294	-0.352	19	6	12
H13	-1.598	-1.696	-1.987	-32	-9	5
H14	-1.294	1.473	2.870	1	5	6
H15	-1.358	1.879	1.133	1	0	5
H16	0.384	0.331	0.928	-26	1	15

Bond to hydrogen, length, relaxed length, force on H away from its neighbour:
C1–H9 1.415 1.088 -3239
C1–H10 1.032 1.088 2014
C1–H11 1.034 1.089 1995
C4–H12 1.088 1.088 2
C4–H13 1.091 1.091 7
C7–H14 1.088 1.088 7
C7–H15 1.091 1.091 -4
O8–H16 0.966 0.966 -18

# C#CC/N=C/C=C\Cl

Energy above the relaxed shape: 1251 meV

atom	x (Å)	y (Å)	z (Å)	Fx (meV/Å)	Fy (meV/Å)	Fz (meV/Å)
C1	2.035	1.806	-2.423	3	14	6
C2	1.351	0.876	-2.081	16	6	-17
C3	0.535	-0.262	-1.659	5	-15	-6
N4	-0.469	0.152	-0.688	120	-86	-20
C5	-0.395	-0.397	0.460	-18	431	-957
C6	-1.360	-0.053	1.491	906	2344	-7047
C7	-1.246	-0.625	2.576	-5087	-341	10362
Cl8	-0.278	-1.746	3.306	1483	-1206	-43
H9	2.633	2.631	-2.724	-6	-10	2
H10	1.189	-1.050	-1.267	-5	8	-12
H11	0.013	-0.661	-2.528	6	-5	-13
H12	0.378	-1.129	0.709	16	-11	-4
H13	-2.110	0.680	1.225	18	-143	308
H14	-2.129	-0.280	3.455	2544	-985	-2559

Bond to hydrogen, length, relaxed length, force on H away from its neighbour:
C1–H9 1.062 1.062 -12
C3–H10 1.097 1.097 -13
C3–H11 1.089 1.089 9
C5–H12 1.093 1.093 18
C6–H13 1.082 1.082 -185
C7–H14 1.293 1.077 -3740

# O=[N+]([O-])c1ccc([C@H]2CN2c2ccncc2)cc1

Energy above the relaxed shape: 3499 meV

atom	x (Å)	y (Å)	z (Å)	Fx (meV/Å)	Fy (meV/Å)	Fz (meV/Å)
O1	5.734	-1.248	0.076	11624	5197	-12606
N2	4.989	-1.519	0.775	-9127	-7850	15823
O3	5.286	-2.310	1.850	-1014	1839	-2598
C4	3.630	-1.116	0.802	-1228	2147	-1787
C5	3.203	-0.222	-0.224	377	-1541	1153
C6	1.869	0.180	-0.236	3437	2204	-4260
C7	1.033	-0.175	0.698	-3377	-297	2717
C8	-0.356	0.380	0.742	-2061	-2636	1604
C9	-0.698	1.814	0.737	2097	1819	-593
N10	-0.906	0.996	-0.411	1916	557	-947
C11	-2.115	0.728	-0.957	-694	-2636	460
C12	-2.502	-0.617	-1.202	-4554	5033	-1209
C13	-3.859	-0.752	-1.708	3731	-6613	45
N14	-4.750	0.088	-2.027	-745	3379	445
C15	-4.337	1.337	-1.717	2462	-458	689
C16	-3.043	1.698	-1.185	-3015	1784	-1088
C17	1.468	-1.000	1.704	-1912	-2119	3272
C18	2.771	-1.479	1.806	-905	-1142	1203
H19	3.927	0.047	-0.972	-68	217	-221
H20	1.577	0.857	-1.054	-106	-386	496
H21	-1.155	-0.245	1.343	1821	948	-1076
H22	-1.611	2.114	1.200	-154	421	690
H23	0.201	2.533	0.646	-1840	-912	302
H24	-1.848	-1.355	-1.099	2234	-3241	473
H25	-4.150	-1.834	-1.964	520	1424	553
H26	-5.057	2.049	-1.882	-1322	1955	-333
H27	-2.844	2.784	-0.998	-147	-1216	-133
H28	0.660	-1.401	2.513	2096	1177	-1951
H29	3.036	-2.186	2.634	-45	948	-1123

Bond to hydrogen, length, relaxed length, force on H away from its neighbour:
C5–H19 1.075 1.078 162
C6–H20 1.101 1.080 -578
C8–H21 1.179 1.084 -2285
C9–H22 1.067 1.083 550
C9–H23 1.155 1.080 -2024
C12–H24 0.991 1.080 3935
C13–H25 1.149 1.082 -1595
C15–H26 1.026 1.082 2338
C16–H27 1.120 1.081 -1228
C17–H28 1.212 1.082 -3090
C18–H29 1.121 1.078 -1439

# OB(O)CC=C=COc1ccccc1

Energy above the relaxed shape: 696 meV

atom	x (Å)	y (Å)	z (Å)	Fx (meV/Å)	Fy (meV/Å)	Fz (meV/Å)
O1	1.316	1.705	2.373	18	16	20
B2	1.964	2.821	1.945	-10	-10	-21
O3	2.659	3.560	2.853	-1	-2	29
C4	1.998	3.293	0.431	12	-26	-2
C5	0.831	2.797	-0.379	2	13	-8
C6	0.677	1.548	-0.744	-1	20	-4
C7	0.579	0.268	-0.990	22	22	1
O8	0.096	-0.585	-0.013	62	308	-275
C9	-0.766	-1.574	-0.420	616	-1123	2234
C10	-1.473	-1.520	-1.616	0	-281	278
C11	-2.338	-2.564	-1.937	-4	4	-8
C12	-2.505	-3.638	-1.074	303	301	170
C13	-1.799	-3.669	0.126	1701	1072	1645
C14	-0.859	-2.643	0.567	-6022	-79	-9729
H15	0.847	1.237	1.675	-11	-6	-19
H16	2.615	3.172	3.730	1	5	-16
H17	2.069	4.377	0.384	1	16	-4
H18	2.929	2.903	0.010	-8	3	7
H19	0.046	3.506	-0.623	0	-2	5
H20	0.906	-0.205	-1.908	-1	6	13
H21	-1.369	-0.672	-2.277	39	-1	71
H22	-2.887	-2.524	-2.866	-13	2	-15
H23	-3.180	-4.441	-1.328	30	-8	55
H24	-1.924	-4.498	0.807	-155	-181	-69
H25	-0.365	-2.650	1.379	3418	-66	5638

Bond to hydrogen, length, relaxed length, force on H away from its neighbour:
O1–H15 0.962 0.962 22
O3–H16 0.960 0.960 -17
C4–H17 1.087 1.087 16
C4–H18 1.094 1.094 -11
C5–H19 1.086 1.086 -2
C7–H20 1.083 1.083 -14
C10–H21 1.080 1.080 -40
C11–H22 1.080 1.080 20
C12–H23 1.079 1.079 -26
C13–H24 1.080 1.080 113
C14–H25 0.950 1.081 6593

# C=C(C)/C=C(\O)Cc1ccco1

Energy above the relaxed shape: 1203 meV

atom	x (Å)	y (Å)	z (Å)	Fx (meV/Å)	Fy (meV/Å)	Fz (meV/Å)
C1	-2.853	0.029	-1.740	1879	-293	113
C2	-2.119	0.539	-0.729	1609	-712	-225
C3	-2.628	1.549	0.216	1290	-543	944
C4	-0.687	0.102	-0.422	-3215	-4132	-1782
C5	-0.312	-1.227	-0.468	-492	1205	538
O6	-1.153	-2.284	-0.764	2117	246	429
C7	1.073	-1.728	-0.077	-930	-1144	-804
C8	1.947	-0.718	0.499	2622	3650	-1384
C9	2.948	0.119	-0.105	-2356	-1045	7460
C10	3.452	0.936	1.096	-691	-491	-3481
C11	2.600	0.711	2.109	194	-956	-482
O12	1.715	-0.290	1.770	-52	-216	527
H13	-3.807	0.341	-2.056	-1066	447	208
H14	-2.355	-0.648	-2.423	-66	-84	-105
H15	-3.608	1.729	-0.025	-2357	1048	-637
H16	-2.678	1.090	1.210	427	354	23
H17	-2.014	2.455	0.215	-202	-187	171
H18	-0.013	0.772	-0.085	1961	2129	960
H19	-1.980	-1.920	-1.008	-1425	562	-314
H20	0.915	-2.530	0.692	248	316	-1010
H21	1.537	-2.108	-1.048	-419	75	1518
H22	3.268	0.079	-1.050	1336	-131	-3192
H23	4.264	1.637	0.963	-193	12	527
H24	2.583	1.068	3.122	-221	-109	-3

Bond to hydrogen, length, relaxed length, force on H away from its neighbour:
C1–H13 1.052 1.081 1037
C1–H14 1.083 1.082 88
C3–H15 1.025 1.087 2587
C3–H16 1.096 1.090 -147
C3–H17 1.094 1.091 -268
C4–H18 1.008 1.083 3046
O6–H19 0.936 0.965 1560
C7–H20 1.122 1.092 -953
C7–H21 1.141 1.091 -1487
C9–H22 0.999 1.075 3454
C10–H23 1.081 1.075 -202
C11–H24 1.074 1.074 -36